**Computed binding of pairs of molecules (isolated molecules, best geometry found, against the relaxed molecules far apart, ±0.1 kcal/mol)**

pair,binding energy (kcal/mol),closest contact
methane (C) with bromomethane (CBr),1.1,H···H 2.73 Å